# Geometry and vibrations (calculated, gas phase, Å, at the energy minimum)

## CC(C)c1nnncc1[C@H](C)F, C8H12FN3

Vibrational wavenumbers, cm⁻¹: 43, 81, 91, 146, 160, 223, 226, 244, 255, 265, 303, 326, 368, 441, 496, 530, 601, 613, 652, 758, 830, 845, 913, 925, 937, 967, 979, 982, 1041, 1068, 1115, 1126, 1139, 1142, 1174, 1214, 1277, 1323, 1345, 1365, 1379, 1388, 1400, 1406, 1416, 1424, 1490, 1494, 1501, 1503, 1508, 1521, 1587, 1604, 3038, 3042, 3052, 3060, 3074, 3114, 3118, 3131, 3136, 3138, 3145, 3216
Zero-point energy: 517 kJ/mol
Entropy at 298.15 K (vibrations below 60 cm^-1 counted as 60): 449.3 J/(mol K)
Rotational constants (GHz): 1.124, 0.847, 0.576

24
CC(C)c1nnncc1[C@H](C)F
H -1.2708 -2.5954 1.0435
H 0.2290 2.1811 -2.5867
C -0.9861 -2.3795 0.0153
C 0.6702 1.9268 -1.6239
H -1.5437 2.4410 -0.0452
H -1.6360 -1.5945 -0.3677
F 1.2476 -2.9813 0.4397
C 0.3852 0.5700 0.4441
H -1.1184 -3.2743 -0.5883
C -1.6221 1.5441 -0.6569
C 1.2948 -0.8388 2.0758
C -0.2333 0.9463 -0.8784
N 1.1469 1.4147 2.4631
C 0.7184 -0.7253 0.8220
N 0.6109 1.5993 1.2740
H -2.2848 0.8432 -0.1488
C 0.4596 -1.9365 -0.0302
N 1.4991 0.2091 2.8757
H 0.7892 2.8380 -1.0412
H 0.7789 -1.7497 -1.0559
H 1.6151 -1.7940 2.4644
H -2.0716 1.8103 -1.6127
H -0.3362 0.0432 -1.4817
H 1.6581 1.5021 -1.7999

## OB(O)C1=CCC[C@H]1Cl, C5H8BClO2

Vibrational wavenumbers, cm⁻¹: 40, 82, 125, 146, 249, 302, 368, 433, 444, 504, 570, 596, 626, 693, 746, 833, 861, 886, 940, 967, 996, 1031, 1040, 1050, 1103, 1169, 1233, 1260, 1273, 1304, 1332, 1350, 1404, 1428, 1477, 1494, 1662, 3039, 3056, 3096, 3134, 3140, 3166, 3857, 3892
Zero-point energy: 349 kJ/mol
Entropy at 298.15 K (vibrations below 60 cm^-1 counted as 60): 395.3 J/(mol K)
Rotational constants (GHz): 1.861, 1.081, 0.805

17
OB(O)C1=CCC[C@H]1Cl
C -1.3521 -0.1134 -1.3928
Cl 0.7271 -1.9202 -1.4727
H -1.0470 -1.7683 0.0380
C 0.1621 1.1953 -0.1321
B 0.9833 -0.4626 1.7012
C 0.2400 -0.0352 0.3996
H 2.0678 1.1495 1.9011
O 1.8826 0.3292 2.3578
H -1.3087 2.0829 -1.4627
H 0.0564 1.3198 -2.2634
O 0.6986 -1.6856 2.2209
H 1.2111 -1.8679 3.0114
H 0.6307 2.0794 0.2839
C -0.4941 -1.0016 -0.4938
H -2.3221 0.0086 -0.9081
C -0.6243 1.2371 -1.4124
H -1.5114 -0.5471 -2.3761